Conformers (calculated, isolated molecules, atoms numbered as in the SMILES, hydrogens last, machine-learned potential, ±0.4 kJ/mol)

CC(C)(/C(=N/O)c1nnsc1C#N)[C@H](C(N)=O)[C@H](O)F:

conformer	shape	energy above the lowest (kJ/mol)
1	C1-C2-C4-N5 -22°; C4-N5-O6-H27 -177°; C2-C4-C7-N8 49°; C1-C2-C14-C15 73°; C2-C14-C15-N16 107°	0.00
2	C1-C2-C4-N5 154°; C4-N5-O6-H27 179°; C2-C4-C7-N8 -56°; C1-C2-C14-C15 76°; C2-C14-C15-N16 115°	4.88
3	C1-C2-C4-N5 27°; C4-N5-O6-H27 175°; C2-C4-C7-N8 -42°; C1-C2-C14-C15 83°; C2-C14-C15-N16 139°	10.62
4	C1-C2-C4-N5 -27°; C4-N5-O6-H27 -179°; C2-C4-C7-N8 -65°; C1-C2-C14-C15 -160°; C2-C14-C15-N16 117°	10.95
5	C1-C2-C4-N5 -135°; C4-N5-O6-H27 175°; C2-C4-C7-N8 -81°; C1-C2-C14-C15 39°; C2-C14-C15-N16 84°; hydrogen bond N16-H···N5 2.19 Å; hydrogen bond O19-H···O17 1.99 Å	13.54

CC(C)(/C(=N/O)c1nnsc1C#N)[C@H](C(N)=O)[C@@H](O)F:

conformer	shape	energy above the lowest (kJ/mol)
1	C1-C2-C4-N5 8°; C4-N5-O6-H27 176°; C2-C4-C7-N8 -47°; C1-C2-C14-C15 -175°; C2-C14-C15-N16 89°; hydrogen bond O19-H···O17 1.83 Å	0.00
2	C1-C2-C4-N5 -73°; C4-N5-O6-H27 -179°; C2-C4-C7-N8 -72°; C1-C2-C14-C15 -69°; C2-C14-C15-N16 -97°; hydrogen bond N16-H···O19 2.07 Å	5.44
3	C1-C2-C4-N5 164°; C4-N5-O6-H27 176°; C2-C4-C7-N8 -57°; C1-C2-C14-C15 75°; C2-C14-C15-N16 110°	6.74
4	C1-C2-C4-N5 40°; C4-N5-O6-H27 -180°; C2-C4-C7-N8 -49°; C1-C2-C14-C15 -43°; C2-C14-C15-N16 101°; hydrogen bond O19-H···O17 1.82 Å	9.66
5	C1-C2-C4-N5 -4°; C4-N5-O6-H27 -179°; C2-C4-C7-N8 59°; C1-C2-C14-C15 70°; C2-C14-C15-N16 -87°; hydrogen bond N16-H···O19 2.01 Å	14.12

CC(C)(/C(=N\O)c1nnsc1C#N)[C@H](C(N)=O)[C@H](O)F:

conformer	shape	energy above the lowest (kJ/mol)
1	C1-C2-C4-N5 61°; C4-N5-O6-H27 -176°; C2-C4-C7-N8 60°; C1-C2-C14-C15 -158°; C2-C14-C15-N16 121°	0.00
2	C1-C2-C4-N5 -63°; C4-N5-O6-H27 -179°; C2-C4-C7-N8 -56°; C1-C2-C14-C15 -43°; C2-C14-C15-N16 107°	4.26
3	C1-C2-C4-N5 -64°; C4-N5-O6-H27 -179°; C2-C4-C7-N8 -56°; C1-C2-C14-C15 -78°; C2-C14-C15-N16 79°; hydrogen bond O19-H···O17 1.93 Å	6.55
4	C1-C2-C4-N5 -58°; C4-N5-O6-H27 180°; C2-C4-C7-N8 65°; C1-C2-C14-C15 -55°; C2-C14-C15-N16 167°; hydrogen bond N16-H···O19 2.16 Å	12.25
5	C1-C2-C4-N5 176°; C4-N5-O6-H27 -180°; C2-C4-C7-N8 -65°; C1-C2-C14-C15 65°; C2-C14-C15-N16 169°; hydrogen bond N16-H···O19 2.14 Å	12.46

CC(C)(/C(=N\O)c1nnsc1C#N)[C@H](C(N)=O)[C@@H](O)F:

conformer	shape	energy above the lowest (kJ/mol)
1	C1-C2-C4-N5 -63°; C4-N5-O6-H27 -179°; C2-C4-C7-N8 -60°; C1-C2-C14-C15 -80°; C2-C14-C15-N16 95°; hydrogen bond O19-H···O17 1.88 Å	0.00
2	C1-C2-C4-N5 -137°; C4-N5-O6-H27 -180°; C2-C4-C7-N8 74°; C1-C2-C14-C15 -174°; C2-C14-C15-N16 97°; hydrogen bond N16-H···N8 2.27 Å; hydrogen bond O19-H···O17 1.82 Å	2.81
3	C1-C2-C4-N5 -66°; C4-N5-O6-H27 179°; C2-C4-C7-N8 -65°; C1-C2-C14-C15 -77°; C2-C14-C15-N16 -101°; hydrogen bond N16-H···O19 2.08 Å	3.02
4	C1-C2-C4-N5 -174°; C4-N5-O6-H27 180°; C2-C4-C7-N8 67°; C1-C2-C14-C15 47°; C2-C14-C15-N16 -99°; hydrogen bond N16-H···O19 2.01 Å; hydrogen bond O19-H···N8 2.02 Å	10.95

CC(C)(C(=O)CNC(=O)c1ccncn1)c1ncn[nH]1:

conformer	shape	energy above the lowest (kJ/mol)
1	C1-C2-C4-O5 -4°; C2-C4-C6-N7 161°; C4-C6-N7-C8 -63°; C6-N7-C8-O9 -8°; N7-C8-C10-C11 178°; hydrogen bond N20-H···O9 1.86 Å	0.00
2	C1-C2-C4-O5 -155°; C2-C4-C6-N7 173°; C4-C6-N7-C8 -179°; C6-N7-C8-O9 1°; N7-C8-C10-C11 180°; hydrogen bond N20-H···O5 2.10 Å	11.61
3	C1-C2-C4-O5 -91°; C2-C4-C6-N7 -169°; C4-C6-N7-C8 163°; C6-N7-C8-O9 2°; N7-C8-C10-C11 -180°; hydrogen bond N20-H···O5 2.08 Å	11.72
4	C1-C2-C4-O5 92°; C2-C4-C6-N7 160°; C4-C6-N7-C8 -71°; C6-N7-C8-O9 -10°; N7-C8-C10-C11 176°; hydrogen bond N20-H···O5 2.07 Å	11.90

CC(C)(C(=O)Nc1ccc2oncc2c1)C1CCCCCCC1:

conformer	shape	energy above the lowest (kJ/mol)
1	C1-C2-C4-O5 -56°; C2-C4-N6-C7 176°; C4-N6-C7-C8 -171°; C1-C2-C16-C17 174°	0.00
2	C1-C2-C4-O5 129°; C2-C4-N6-C7 -173°; C4-N6-C7-C8 -12°; C1-C2-C16-C17 171°	3.63
3	C1-C2-C4-O5 -174°; C2-C4-N6-C7 177°; C4-N6-C7-C8 -1°; C1-C2-C16-C17 61°	4.01
4	C1-C2-C4-O5 178°; C2-C4-N6-C7 -178°; C4-N6-C7-C8 -9°; C1-C2-C16-C17 64°	4.39
5	C1-C2-C4-O5 58°; C2-C4-N6-C7 -179°; C4-N6-C7-C8 -177°; C1-C2-C16-C17 65°	5.13